## Computed conformers (isolated molecules, atoms numbered as in the SMILES, hydrogens last, ±0.1 kcal/mol)

### c1ncc2cc(/N=N/[C@]34COCC[C@@H]3CO4)ccc2n1

conformer: shape | energy above the lowest (kcal/mol)
- 1: C5-C6-N7-N8 -168°; N7-N8-C9-C10 -34°; N8 on C9 axial; O16 on C9 equatorial; C15 on C14 equatorial | 0.00
- 2: C5-C6-N7-N8 174°; N7-N8-C9-C10 -48°; N8 on C9 axial; O16 on C9 equatorial; C15 on C14 equatorial | 0.04
- 3: C5-C6-N7-N8 -15°; N7-N8-C9-C10 -43°; N8 on C9 axial; O16 on C9 equatorial; C15 on C14 equatorial | 0.97
- 4: C5-C6-N7-N8 -180°; N7-N8-C9-C10 -138° | 1.79
- 5: C5-C6-N7-N8 9°; N7-N8-C9-C10 -143°; N8 on C9 axial; O16 on C9 equatorial; C15 on C14 equatorial | 1.85

### c1ncc2cc(/N=N/[C@H]3C[C@@H]4NCCCC[C@@H]4CS3)nnc2n1

- 1: C5-C6-N7-N8 -34°; N7-N8-C9-C10 117°; N8 on C9 axial; N12 on C11 equatorial; C16 on C17 axial | 0.00
- 2: C5-C6-N7-N8 8°; N7-N8-C9-C10 122°; N8 on C9 axial; N12 on C11 equatorial; C16 on C17 axial | 0.47
- 3: C5-C6-N7-N8 -154°; N7-N8-C9-C10 117°; N8 on C9 axial; N12 on C11 equatorial; C16 on C17 axial | 0.84
- 4: C5-C6-N7-N8 32°; N7-N8-C9-C10 -111°; N8 on C9 axial; N12 on C11 equatorial; C16 on C17 axial | 0.90
- 5: C5-C6-N7-N8 18°; N7-N8-C9-C10 129° | 1.91

### c1ncc2cc(NCCOc3ncc4onnc4n3)ccc2n1

- 1: C5-C6-N7-C8 14°; C6-N7-C8-C9 -89°; N7-C8-C9-O10 179°; C8-C9-O10-C11 -83°; C9-O10-C11-N12 -179° | 0.00
- 2: C5-C6-N7-C8 28°; C6-N7-C8-C9 55°; N7-C8-C9-O10 48°; C8-C9-O10-C11 -104°; C9-O10-C11-N12 158° | 0.03
- 3: C5-C6-N7-C8 -16°; C6-N7-C8-C9 179°; N7-C8-C9-O10 59°; C8-C9-O10-C11 180°; C9-O10-C11-N12 177° | 0.08
- 4: C5-C6-N7-C8 -21°; C6-N7-C8-C9 -67°; N7-C8-C9-O10 -61°; C8-C9-O10-C11 177°; C9-O10-C11-N12 -178° | 0.34
- 5: C5-C6-N7-C8 -12°; C6-N7-C8-C9 -166°; N7-C8-C9-O10 84°; C8-C9-O10-C11 -92°; C9-O10-C11-N12 -173°; hydrogen bond N7-H···N19 2.10 Å | 1.14

### c1ncc2cc3c(SCCc4cnc[nH]4)cncc3nc2n1

- 1: C6-C7-S8-C9 -69°; C7-S8-C9-C10 146°; S8-C9-C10-C11 -69°; C9-C10-C11-C12 -94° | 0.00
- 2: C6-C7-S8-C9 -114°; C7-S8-C9-C10 84°; S8-C9-C10-C11 -59°; C9-C10-C11-C12 125° | 0.28
- 3: C6-C7-S8-C9 -102°; C7-S8-C9-C10 45°; S8-C9-C10-C11 60°; C9-C10-C11-C12 20° | 0.88
- 4: C6-C7-S8-C9 -107°; C7-S8-C9-C10 61°; S8-C9-C10-C11 52°; C9-C10-C11-C12 -135° | 1.77